Geometry and vibrations, computed (gas phase, Å, at the energy minimum)

C=C(C)COC(=O)OC[S@@](C)=O, C7H12O4S:

Frequencies (harmonic, cm-1): 44, 48, 67, 74, 91, 100, 204, 219, 227, 238, 276, 287, 337, 353, 400, 409, 464, 540, 623, 653, 695, 699, 732, 787, 841, 887, 926, 933, 959, 988, 996, 1012, 1025, 1065, 1094, 1112, 1166, 1262, 1293, 1302, 1326, 1338, 1353, 1403, 1428, 1453, 1457, 1462, 1475, 1484, 1499, 1509, 1708, 1820, 3037, 3047, 3082, 3084, 3104, 3132, 3144, 3149, 3153, 3161, 3167, 3234
Zero-point energy: 5.185 eV
Entropy at 298.15 K (vibrations below 60 cm^-1 counted as 60): 490.5 J/(mol K)
Rotational constants (GHz): 1.489, 0.465, 0.422

24
C7H12O4S
H -0.2125 -2.1372 -3.1144
H -0.9758 2.3725 2.0465
C -0.3397 1.9566 1.2684
O 0.4825 -1.2829 -1.4031
C 1.2518 1.5451 3.1461
H 2.8498 0.5701 1.4115
O 0.8966 0.9382 -1.6068
H -3.0580 -2.8232 -0.6361
H -0.8827 1.1505 0.7729
C -0.3602 -1.2322 -2.5298
H 0.5615 1.9815 3.8545
O -2.1374 -0.1145 -0.9243
C 0.9542 1.4732 1.8477
H -1.2912 -2.7262 -0.3851
S -2.0977 -1.1568 -1.9771
H -0.1745 -0.3380 -3.1196
H -0.1591 2.7212 0.5116
H 2.2272 1.6363 0.1242
C 0.9286 -0.0787 -0.9736
H 2.1929 1.1744 3.5291
H -1.9600 -3.5383 -1.8454
C 1.9601 0.9109 0.8904
O 1.4340 -0.2676 0.2345
C -2.0904 -2.7347 -1.1222

C=Cc1cc2cccc(C(=O)OC)c2[nH]1, C12H11NO2:

Frequencies (harmonic, cm-1): 58, 68, 104, 108, 144, 163, 183, 188, 271, 296, 309, 348, 394, 411, 482, 543, 552, 581, 584, 596, 634, 703, 735, 761, 764, 804, 809, 834, 881, 911, 932, 950, 982, 992, 1009, 1051, 1066, 1080, 1159, 1170, 1186, 1210, 1230, 1246, 1315, 1318, 1328, 1378, 1386, 1439, 1464, 1480, 1484, 1497, 1508, 1529, 1571, 1638, 1656, 1688, 1743, 3066, 3148, 3153, 3181, 3181, 3185, 3201, 3220, 3246, 3250, 3648
Zero-point energy: 5.603 eV
Entropy at 298.15 K (vibrations below 60 cm^-1 counted as 60): 474.5 J/(mol K)
Rotational constants (GHz): 0.899, 0.467, 0.308

26
C12H11NO2
H -1.5576 2.4816 -2.4930
C 0.4813 -0.2130 -0.1966
O -1.4318 -0.6550 2.8613
C 0.9021 -1.6010 1.6972
C 2.4653 -1.6035 -0.1605
C -2.6386 -0.1630 3.4525
C 1.6655 -0.6683 -0.8230
O -1.8779 0.6643 1.1039
H 2.5069 -0.0932 -2.8311
C 0.0838 -0.6685 1.0661
H 0.6164 -1.9690 2.6710
C 0.2589 1.6974 -3.2636
C -0.8397 2.4603 -3.3019
H 0.9473 1.7096 -4.0984
C 0.6364 0.8190 -2.1765
H -2.5812 0.9138 3.5873
H -0.9826 1.1394 -0.7958
C -1.1597 -0.1478 1.6532
H -2.7177 -0.6660 4.4089
C 1.7403 0.0053 -2.0817
H -1.0466 3.0878 -4.1550
H 3.3760 -1.9676 -0.6163
C 2.0762 -2.0607 1.0906
N -0.1191 0.6812 -1.0299
H -3.4913 -0.3987 2.8215
H 2.6875 -2.7844 1.6099

COCOCc1ccc(OC)cc1, C10H14O3:

Frequencies (harmonic, cm-1): 14, 31, 54, 87, 110, 143, 170, 215, 260, 263, 321, 341, 386, 422, 439, 496, 523, 585, 610, 644, 721, 772, 826, 837, 858, 938, 954, 963, 978, 1009, 1032, 1083, 1092, 1128, 1144, 1183, 1185, 1190, 1194, 1212, 1239, 1248, 1285, 1298, 1334, 1340, 1353, 1397, 1436, 1456, 1478, 1480, 1497, 1506, 1507, 1515, 1518, 1523, 1557, 1631, 1664, 3014, 3022, 3032, 3044, 3086, 3090, 3096, 3106, 3150, 3158, 3177, 3181, 3207, 3220
Zero-point energy: 6.215 eV
Entropy at 298.15 K (vibrations below 60 cm^-1 counted as 60): 478.0 J/(mol K)
Rotational constants (GHz): 2.262, 0.331, 0.319

27
C10H14O3
H -1.3294 -0.0566 1.4304
H 3.6574 4.2472 -1.2777
H -0.1320 2.2776 -2.3795
O -2.9534 -1.1743 1.1573
C 0.1864 -0.5854 -0.5615
H -3.0899 -3.2486 1.1202
H -4.6112 -2.3284 1.1799
C 1.4261 -0.3135 0.0062
H -1.6579 -1.2308 2.7530
O 2.1136 2.9832 -1.4769
O -0.7785 -2.0257 1.1580
H -1.3423 0.1746 -1.8598
C -0.3709 0.3617 -1.4204
H -3.5989 -2.4741 2.6342
C 0.2944 1.5411 -1.7141
C 1.5370 1.7999 -1.1371
C -0.5325 -1.8661 -0.2389
C -3.5903 -2.3779 1.5449
H 3.0666 1.0482 0.1883
H 4.1188 2.5340 -1.1855
C 3.3696 3.2733 -0.8967
C 2.1060 0.8695 -0.2689
H 0.0740 -2.7281 -0.5101
H 3.3021 3.3139 0.1917
H -1.4723 -1.9150 -0.7932
C -1.6602 -1.0670 1.6729
H 1.8678 -1.0328 0.6835

O=C(CBr)C[N+](=O)[O-], C3H4BrNO3:

Frequencies (harmonic, cm-1): 35, 50, 66, 157, 222, 360, 420, 479, 510, 615, 684, 749, 817, 909, 959, 984, 1128, 1220, 1236, 1286, 1340, 1408, 1451, 1461, 1616, 1777, 3108, 3121, 3176, 3202
Zero-point energy: 2.141 eV
Entropy at 298.15 K (vibrations below 60 cm^-1 counted as 60): 393.8 J/(mol K)
Rotational constants (GHz): 1.773, 1.068, 0.780

12
C3H4BrNO3
O -1.7604 -0.3013 -1.9283
Br 0.7505 -2.3254 0.1444
C -1.0364 0.4048 0.1592
H -1.5062 1.3650 0.3522
O 0.0693 0.8643 -1.8201
H -1.6883 -0.4035 0.4760
C 1.4091 -0.5220 0.4296
H 1.7977 -0.1801 -0.5234
O 0.3922 1.0012 1.9288
C 0.2859 0.3605 0.9129
H 2.1801 -0.5607 1.1887
N -0.8936 0.2971 -1.3201

O=C(O)[C@H]1CC[C@@H]([SiH3])CC1, C7H14O2Si:

Frequencies (harmonic, cm-1): 38, 65, 127, 156, 176, 194, 287, 298, 368, 385, 412, 484, 547, 580, 600, 638, 657, 733, 773, 798, 849, 865, 921, 927, 942, 948, 963, 964, 1026, 1057, 1085, 1101, 1106, 1148, 1194, 1196, 1207, 1267, 1314, 1317, 1319, 1340, 1368, 1379, 1382, 1397, 1421, 1482, 1492, 1497, 1504, 1808, 2238, 2240, 2243, 2989, 3008, 3031, 3035, 3036, 3045, 3069, 3080, 3098, 3106, 3769
Zero-point energy: 5.461 eV
Entropy at 298.15 K (vibrations below 60 cm^-1 counted as 60): 425.6 J/(mol K)
Rotational constants (GHz): 2.004, 0.673, 0.650

24
C7H14O2Si
Si -0.4128 -1.2406 -2.7205
H 0.0476 -1.4366 2.2297
H -2.0103 2.5397 2.1633
H 0.1658 -0.5509 -3.8937
H 1.5701 -1.2177 1.3718
C 0.4301 0.5742 1.5536
H 0.8933 2.3789 0.4524
C 0.4268 -0.6760 -1.1436
C -0.9827 1.0125 1.8663
H 1.4934 -0.9197 -1.2336
H -0.7560 1.1168 -0.9193
H -1.2150 -1.2351 0.1429
H 1.0162 0.8754 2.4266
O -1.9243 0.2898 2.0673
O -1.0902 2.3584 1.9336
C 0.9905 1.3019 0.3262
H 2.0572 1.0740 0.2610
H -0.2597 -2.6998 -2.9010
C 0.3043 0.8417 -0.9559
H 0.0021 -2.4864 -0.0252
C -0.1380 -1.4089 0.0798
H 0.7334 1.3689 -1.8101
C 0.5132 -0.9397 1.3792
H -1.8551 -0.9206 -2.6508

O=C(O)[C@H]1CC[C@H]([SiH3])CC1, C7H14O2Si:

Frequencies (harmonic, cm-1): 34, 64, 128, 136, 177, 212, 234, 266, 315, 387, 447, 455, 497, 595, 600, 640, 653, 743, 771, 801, 845, 908, 912, 930, 945, 963, 964, 979, 1035, 1053, 1075, 1106, 1119, 1141, 1174, 1218, 1248, 1269, 1306, 1309, 1316, 1336, 1370, 1376, 1378, 1392, 1428, 1486, 1491, 1496, 1506, 1812, 2236, 2242, 2245, 2994, 3008, 3014, 3024, 3035, 3046, 3068, 3071, 3093, 3096, 3770
Zero-point energy: 5.454 eV
Entropy at 298.15 K (vibrations below 60 cm^-1 counted as 60): 429.8 J/(mol K)
Rotational constants (GHz): 3.087, 0.526, 0.478

24
C7H14O2Si
H -0.0701 2.2851 0.8510
C -0.2194 1.2106 0.7474
C 1.1337 0.4886 0.7949
H -1.2263 -0.4986 -3.4929
O 2.0004 0.0589 3.0114
H -1.7592 -0.9914 0.0690
H -0.3749 1.3006 -1.3909
H 0.3923 -1.4016 1.4698
H 0.8386 -1.0146 -1.5285
H 1.7529 0.8871 -0.0147
C 0.9573 -1.0134 0.6200
H -2.2312 -2.4461 -2.5094
H -3.3464 -0.3169 -2.3790
H 2.6731 2.2197 2.9813
H 1.9300 -1.5060 0.6389
H -0.8248 0.8779 1.5955
Si -2.0308 -0.9902 -2.3528
C -1.1341 -0.6148 -0.7507
C -0.9511 0.8940 -0.5526
H 0.0878 -2.4070 -0.7710
H -1.9180 1.4008 -0.5606
C 1.8360 0.8110 2.0863
C 0.2216 -1.3277 -0.6790
O 2.2624 2.0938 2.1166